## Computed reaction enthalpies from bond strengths (gas phase, 298.15 K, bond dissociation enthalpies in kcal/mol, ±0.5 kcal/mol)

CC(=O)C(C)N=O + C → CC + CC(C=O)N=O
Broken: C-C in CC(=O)C(C)N=O 82.5, C-H in C 104.7
Formed: C-C in CC 90.0, C-H in CC(C=O)N=O 87.2
ΔH = 187.2 - 177.2 = 10.0 kcal/mol

CC(=O)CCCN=O + O → O=NCO + CCC(C)=O
Broken: C-C in CC(=O)CCCN=O 60.5, O-H in O 118.6
Formed: C-O in O=NCO 68.5, C-H in CCC(C)=O 101.7
ΔH = 179.1 - 170.2 = 8.9 kcal/mol

CC(=O)OCCN=O + C → CCN=O + COC(C)=O
Broken: C-C in CC(=O)OCCN=O 59.2, C-H in C 104.7
Formed: C-C in CCN=O 61.2, C-H in COC(C)=O 99.4
ΔH = 163.9 - 160.6 = 3.3 kcal/mol

CC(Br)N=O + O → O=NO + CCBr
Broken: N-C in CC(Br)N=O 36.9, O-H in O 118.6
Formed: N-O in O=NO 49.6, C-H in CCBr 98.6
ΔH = 155.5 - 148.2 = 7.3 kcal/mol